Electron affinities of radicals, computed (gas phase, 298.15 K, from a machine-learned potential, ±0.5 kcal/mol)

radical: anion, electron affinity (kcal/mol)
- C=C[C](N)C(=O)NCC(=O)O: C=C[C-](N)C(=O)NCC(=O)O, 51.1
- C=CC(N)C(=O)[N]CC(=O)O: C=CC(N)C(=O)[N-]CC(=O)O, 87.9
- C=CC(N)C(=O)N[CH]C(=O)O: C=CC(N)C(=O)N[CH-]C(=O)O, 42.8
- C=CC(N)C(=O)NCC([O])=O: C=CC(N)C(=O)NCC(=O)[O-], 92.7
- O=C(O)[N]C(C(=O)O)c1ccco1: O=C(O)[N-]C(C(=O)O)c1ccco1, 89.8
- O=C(O)N[C](C(=O)O)c1ccco1: O=C(O)N[C-](C(=O)O)c1ccco1, 54.1
- [O]C(=O)C(NC(=O)O)c1ccco1: O=C(O)NC(C(=O)[O-])c1ccco1, 96.1
- CCc1cccc2cc([O])[nH]c12: CCc1cccc2cc([O-])[nH]c12, 47.2
- CCc1cccc2c1[N]C(O)=C2: CCc1cccc2cc(O)[n-]c12, 54.9
- CCCC(CC)C[N]C(C)=O: CCCC(CC)C[N-]C(C)=O, 61.6
- [CH2]C(=O)NCC(CC)CCC: [CH2-]C(=O)NCC(CC)CCC, 36.7